**Conformers (computed, gas phase, atoms numbered as in the SMILES, hydrogens last, ±0.4 kJ/mol)**

**ON[C@@H]1CS[C@@H]2S[C@H]3[C@@H](Cl)[C@@H](F)S[C@@H]3[C@H]21**

{"conformer": "1", "shape": "H16-O1-N2-C3 119°; O1-N2-C3-C4 53°", "energy_above_the_lowest_kj_per_mol": 0.0}
{"conformer": "2", "shape": "H16-O1-N2-C3 -125°; O1-N2-C3-C4 -55°", "energy_above_the_lowest_kj_per_mol": 3.3}
{"conformer": "3", "shape": "H16-O1-N2-C3 -130°; O1-N2-C3-C4 73°", "energy_above_the_lowest_kj_per_mol": 3.6}
{"conformer": "4", "shape": "H16-O1-N2-C3 -66°; O1-N2-C3-C4 -166°", "energy_above_the_lowest_kj_per_mol": 22.1}

**CC(=O)Cc1cccc(OP(=O)(O)O)c1**

{"conformer": "1", "shape": "C1-C2-C4-C5 163°; C2-C4-C5-C6 -113°; C8-C9-O10-P11 143°; C9-O10-P11-O12 83°; O10-P11-O13-H24 -132°; hydrogen bond O14-H···O3 2.02 Å", "energy_above_the_lowest_kj_per_mol": 0.0}
{"conformer": "2", "shape": "C1-C2-C4-C5 162°; C2-C4-C5-C6 -112°; C8-C9-O10-P11 146°; C9-O10-P11-O12 80°; O10-P11-O13-H24 85°; hydrogen bond O13-H···O3 2.03 Å", "energy_above_the_lowest_kj_per_mol": 4.1}
{"conformer": "3", "shape": "C1-C2-C4-C5 79°; C2-C4-C5-C6 80°; C8-C9-O10-P11 -114°; C9-O10-P11-O12 -54°; O10-P11-O13-H24 102°", "energy_above_the_lowest_kj_per_mol": 5.5}
{"conformer": "4", "shape": "C1-C2-C4-C5 -163°; C2-C4-C5-C6 113°; C8-C9-O10-P11 -134°; C9-O10-P11-O12 157°; O10-P11-O13-H24 -69°; hydrogen bond O13-H···O3 2.03 Å", "energy_above_the_lowest_kj_per_mol": 6.4}
{"conformer": "5", "shape": "C1-C2-C4-C5 79°; C2-C4-C5-C6 76°; C8-C9-O10-P11 159°; C9-O10-P11-O12 61°; O10-P11-O13-H24 -50°", "energy_above_the_lowest_kj_per_mol": 12.6}